## Conformers, calculated (isolated molecules, atoms numbered as in the SMILES, hydrogens last, ±0.4 kJ/mol)

### C[P@](CCO)[N@]1CC1(C)C

conformer: shape | relative energy (kJ/mol)
1: C1-P2-C3-C4 -49°; P2-C3-C4-O5 -66°; C3-C4-O5-H18 50°; C1-P2-N6-C7 -92° | 0.00
2: C1-P2-C3-C4 -89°; P2-C3-C4-O5 55°; C3-C4-O5-H18 -68°; C1-P2-N6-C7 -92° | 5.03
3: C1-P2-C3-C4 -175°; P2-C3-C4-O5 -62°; C3-C4-O5-H18 47°; C1-P2-N6-C7 -84° | 9.48
4: C1-P2-C3-C4 -172°; P2-C3-C4-O5 -177°; C3-C4-O5-H18 -179°; C1-P2-N6-C7 -84° | 14.74
5: C1-P2-C3-C4 91°; P2-C3-C4-O5 -63°; C3-C4-O5-H18 177°; C1-P2-N6-C7 -92° | 15.82

### C[P@](CCO)c1ccc[nH]1

1: C1-P2-C3-C4 -78°; P2-C3-C4-O5 59°; C3-C4-O5-H18 64°; C1-P2-C6-C7 -134°; hydrogen bond N10-H···O5 2.05 Å | 0.00
2: C1-P2-C3-C4 160°; P2-C3-C4-O5 63°; C3-C4-O5-H18 -169°; C1-P2-C6-C7 -27°; hydrogen bond N10-H···O5 2.00 Å | 0.40
3: C1-P2-C3-C4 -30°; P2-C3-C4-O5 -66°; C3-C4-O5-H18 -67°; C1-P2-C6-C7 -125°; hydrogen bond N10-H···O5 2.02 Å | 2.37
4: C1-P2-C3-C4 179°; P2-C3-C4-O5 -66°; C3-C4-O5-H18 53°; C1-P2-C6-C7 54° | 2.74
5: C1-P2-C3-C4 83°; P2-C3-C4-O5 64°; C3-C4-O5-H18 -52°; C1-P2-C6-C7 49° | 5.44

### C[P@](CCO)c1ccccc1C[C@H]1CC[C@H](CN)NC1

1: C1-P2-C3-C4 172°; P2-C3-C4-O5 74°; C3-C4-O5-H28 -140°; C1-P2-C6-C7 45°; C10-C11-C12-C13 109°; C12 on C13 equatorial; C17 on C16 equatorial; hydrogen bond O5-H···N19 1.97 Å | 0.00
2: C1-P2-C3-C4 -170°; P2-C3-C4-O5 -179°; C3-C4-O5-H28 63°; C1-P2-C6-C7 60°; C10-C11-C12-C13 73°; C12 on C13 equatorial; C17 on C16 equatorial | 23.47
3: C1-P2-C3-C4 76°; P2-C3-C4-O5 175°; C3-C4-O5-H28 60°; C1-P2-C6-C7 1°; C10-C11-C12-C13 -68°; C12 on C13 equatorial; C17 on C16 equatorial | 27.57
4: C1-P2-C3-C4 -170°; P2-C3-C4-O5 -173°; C3-C4-O5-H28 -65°; C1-P2-C6-C7 59°; C10-C11-C12-C13 73°; C12 on C13 equatorial; C17 on C16 equatorial | 29.16
5: C1-P2-C3-C4 -28°; P2-C3-C4-O5 -54°; C3-C4-O5-H28 -38°; C1-P2-C6-C7 5°; C10-C11-C12-C13 -95°; C12 on C13 equatorial; C17 on C16 equatorial | 29.30

### C[P@](CCO)c1ccccc1C[C@@H]1CC[C@H](CN)NC1

1: C1-P2-C3-C4 -176°; P2-C3-C4-O5 76°; C3-C4-O5-H28 -48°; C1-P2-C6-C7 48°; C10-C11-C12-C13 101°; C12 on C13 axial; C17 on C16 equatorial | 0.00
2: C1-P2-C3-C4 64°; P2-C3-C4-O5 -177°; C3-C4-O5-H28 53°; C1-P2-C6-C7 -134°; C10-C11-C12-C13 -32°; C12 on C13 axial; C17 on C16 equatorial; hydrogen bond O5-H···N18 2.07 Å | 11.29
3: C1-P2-C3-C4 107°; P2-C3-C4-O5 73°; C3-C4-O5-H28 -63°; C1-P2-C6-C7 -10°; C10-C11-C12-C13 -75°; hydrogen bond O5-H···N19 2.15 Å | 13.27
4: C1-P2-C3-C4 -177°; P2-C3-C4-O5 -178°; C3-C4-O5-H28 -66°; C1-P2-C6-C7 38°; C10-C11-C12-C13 -100° | 24.81
5: C1-P2-C3-C4 87°; P2-C3-C4-O5 63°; C3-C4-O5-H28 -56°; C1-P2-C6-C7 -4°; C10-C11-C12-C13 -66° | 28.58

### C[P@](CCOc1ccccc1Br)N1CN[C@H]2CCC[C@]2(CCO)C1

1: C1-P2-C3-C4 176°; P2-C3-C4-O5 80°; C3-C4-O5-C6 -178°; C4-O5-C6-C7 10°; C1-P2-N13-C14 -156°; P2 on N13 equatorial; C17 on C16 equatorial; C19 on C20 equatorial; C21 on C20 axial; hydrogen bond N15-H···O23 2.04 Å | 0.00
2: C1-P2-C3-C4 175°; P2-C3-C4-O5 170°; C3-C4-O5-C6 -78°; C4-O5-C6-C7 -5°; C1-P2-N13-C14 44°; P2 on N13 equatorial; C17 on C16 equatorial; C19 on C20 equatorial; C21 on C20 axial | 0.19
3: C1-P2-C3-C4 84°; P2-C3-C4-O5 -65°; C3-C4-O5-C6 -75°; C4-O5-C6-C7 -7°; C1-P2-N13-C14 39°; P2 on N13 equatorial; C17 on C16 equatorial; C19 on C20 equatorial; C21 on C20 axial | 4.82
4: C1-P2-C3-C4 -166°; P2-C3-C4-O5 -67°; C3-C4-O5-C6 114°; C4-O5-C6-C7 -118°; C1-P2-N13-C14 -149°; P2 on N13 equatorial; C17 on C16 equatorial; C19 on C20 equatorial; C21 on C20 axial | 7.30
5: C1-P2-C3-C4 87°; P2-C3-C4-O5 -61°; C3-C4-O5-C6 -75°; C4-O5-C6-C7 -6°; C1-P2-N13-C14 41°; P2 on N13 equatorial; C17 on C16 equatorial; C19 on C20 equatorial; C21 on C20 axial; hydrogen bond N15-H···O23 2.01 Å | 12.11